Calculated geometry and vibrations (gas phase, Å, at the energy minimum):

CC(=O)[C@H]1SC[C@H](F)[C@H]2C[C@@H](C(C)C)[C@H]21, C12H19FOS

34
CC(=O)[C@H]1SC[C@H](F)[C@H]2C[C@@H](C(C)C)[C@H]21
H 1.9440 2.2176 1.5148
H -0.6382 2.6585 0.1162
C 2.5729 1.3447 1.3277
C -1.4939 2.3498 0.7179
C 1.0140 -2.2804 -1.3172
H -3.5585 0.6410 1.3612
H -0.3593 0.5594 -2.0670
H -0.6083 -1.7866 0.8872
C 1.7280 0.2580 0.7181
C -1.3573 0.0009 -0.1479
C -1.4258 0.8734 1.0928
H -0.8388 -1.7522 -2.1596
H -2.5982 -0.5749 2.2074
H 1.4583 -1.5831 -3.2868
O 1.5038 -0.7807 1.2999
C 1.2117 0.5656 -0.6824
F 0.7459 -3.5774 -1.7657
C -0.1457 0.0372 -1.1343
H 3.0083 0.9991 2.2595
H -2.2543 0.2019 -0.7427
C -0.2752 -1.5061 -1.2577
H -2.0734 -2.1407 -0.0611
H -1.5239 2.9799 1.6071
C 1.9580 -1.6490 -2.3208
H 1.2261 1.6498 -0.8037
C -2.6390 0.4770 1.9270
H -2.3959 2.5504 0.1362
H -0.5356 0.6994 1.7015
H 2.8531 -2.2578 -2.4265
H 3.3569 1.6481 0.6339
H -2.6966 1.0690 2.8402
C -1.1750 -1.5305 -0.0054
S 2.5326 0.0089 -1.8308
H 1.4793 -2.3704 -0.3389

Frequencies (harmonic, cm-1): 49, 59, 85, 101, 119, 138, 154, 172, 191, 217, 221, 244, 251, 261, 314, 333, 351, 379, 421, 438, 479, 504, 553, 572, 638, 700, 751, 767, 786, 822, 875, 907, 921, 932, 950, 965, 987, 991, 1010, 1039, 1044, 1050, 1074, 1085, 1135, 1158, 1168, 1171, 1193, 1197, 1220, 1238, 1254, 1260, 1262, 1277, 1285, 1317, 1324, 1348, 1363, 1385, 1395, 1400, 1402, 1404, 1420, 1433, 1470, 1486, 1490, 1493, 1495, 1498, 1510, 1516, 1773, 3014, 3024, 3027, 3037, 3053, 3055, 3060, 3063, 3074, 3078, 3096, 3102, 3106, 3109, 3116, 3120, 3134, 3141, 3167
Zero-point energy: 767 kJ/mol
Entropy at 298.15 K (vibrations below 60 cm^-1 counted as 60): 525.8 J/(mol K)
Rotational constants (GHz): 0.735, 0.454, 0.351

CC(=O)[C@H]1SC[C@H](F)[C@@H]2C[C@H](C(C)C)[C@H]21, C12H19FOS

34
CC(=O)[C@H]1SC[C@H](F)[C@@H]2C[C@H](C(C)C)[C@H]21
C 0.4780 -0.3379 -0.0279
H 0.0612 -3.8090 0.2036
S 1.8762 -1.1157 2.1365
H -0.8562 2.1884 -3.8603
H 0.0515 2.4049 3.0414
H 1.0143 2.4365 -0.6114
H -1.6783 -1.6132 -1.8631
H 1.4649 1.0391 1.3327
H -1.4641 0.5124 -0.5415
H 0.9159 1.1343 3.9024
H 1.6659 -3.4369 2.0854
C -0.2471 -1.6827 -0.1120
C 0.2115 2.5657 -1.3382
H 0.0772 -2.7138 2.3699
H -2.1016 1.8309 -2.6630
C -0.3433 0.4551 2.3005
C -0.5487 0.2014 -1.0531
F 1.7295 -2.9519 -0.4876
C -0.0350 1.3917 3.4388
H -1.1147 -1.6504 0.5468
H 1.4273 -0.4469 -0.5622
H -1.4075 0.5279 -3.6290
C -0.1111 1.2561 -2.0480
H 0.0571 -1.5122 -2.2738
C 0.5885 -2.8571 0.3010
H -0.8358 1.3607 4.1708
H 0.8003 0.8919 -2.5350
O -1.4431 -0.0350 2.1525
H 0.5244 3.3322 -2.0472
C -1.1790 1.4616 -3.1149
C 0.9803 -2.6546 1.7616
C 0.8107 0.1647 1.3583
C -0.7012 -1.2766 -1.5252
H -0.6682 2.9383 -0.8088

Frequencies (harmonic, cm-1): 48, 55, 60, 87, 109, 126, 133, 165, 211, 216, 230, 249, 263, 273, 314, 333, 341, 376, 446, 475, 498, 545, 558, 567, 648, 712, 723, 741, 804, 829, 872, 876, 907, 930, 950, 972, 977, 983, 1006, 1034, 1039, 1045, 1084, 1107, 1127, 1155, 1166, 1179, 1188, 1204, 1218, 1228, 1239, 1253, 1257, 1284, 1289, 1323, 1342, 1359, 1363, 1387, 1394, 1402, 1406, 1412, 1419, 1446, 1461, 1472, 1488, 1493, 1498, 1503, 1511, 1516, 1762, 3006, 3023, 3027, 3028, 3040, 3046, 3048, 3056, 3058, 3059, 3093, 3095, 3102, 3106, 3110, 3116, 3116, 3128, 3164
Zero-point energy: 766 kJ/mol
Entropy at 298.15 K (vibrations below 60 cm^-1 counted as 60): 530.6 J/(mol K)
Rotational constants (GHz): 0.670, 0.456, 0.331

CC(=O)[C@H]1SC[C@H](F)[C@@H]2C[C@H](C(C)C)[C@@H]21, C12H19FOS

34
CC(=O)[C@H]1SC[C@H](F)[C@@H]2C[C@H](C(C)C)[C@@H]21
C 2.8368 0.5367 1.5999
H 0.0923 0.5381 2.0987
C 0.4096 0.4570 1.0536
C -1.2060 1.5405 0.1885
H 2.6179 0.7872 2.6401
H 0.8383 1.9151 -0.5273
C 1.7168 -0.3118 1.0079
H -2.0298 -2.6019 -0.0574
H -2.0708 -2.9556 -1.7737
O 0.8528 -2.4753 -1.3804
H -1.5718 -0.6150 0.7199
H -1.0642 -3.9573 -0.7089
C -0.2544 -2.0411 -1.1532
H 1.4087 -1.4341 2.8265
F -1.7614 3.5169 -0.9578
C 1.5876 -1.6278 1.7665
H 0.4171 -0.0875 -1.5386
H 2.9656 1.4687 1.0499
H 2.4977 -2.2203 1.6794
H 0.7640 -2.2351 1.3921
H 3.7835 -0.0022 1.5776
C -1.9675 2.1340 -0.9727
S -1.8019 -0.1758 -2.3752
C -0.8443 0.0277 0.2252
C 0.2859 1.8584 0.4121
C -0.4981 -0.5377 -1.1546
H -0.5268 1.8502 -2.5595
H -2.1992 2.0431 -3.1034
H 1.9679 -0.5356 -0.0320
H -3.0385 1.9728 -0.8406
C -1.5655 1.6103 -2.3321
C -1.4260 -2.9508 -0.8932
H -1.7436 1.7800 1.1066
H 0.5270 2.7285 1.0164

Frequencies (harmonic, cm-1): 14, 64, 80, 92, 103, 116, 151, 189, 205, 218, 228, 249, 263, 266, 308, 336, 379, 386, 440, 444, 460, 529, 565, 588, 611, 663, 749, 778, 794, 855, 891, 908, 921, 934, 938, 951, 973, 989, 1002, 1023, 1044, 1056, 1070, 1084, 1122, 1160, 1163, 1179, 1206, 1215, 1238, 1242, 1244, 1251, 1255, 1264, 1268, 1300, 1325, 1354, 1359, 1383, 1394, 1400, 1405, 1418, 1422, 1431, 1468, 1477, 1483, 1490, 1497, 1506, 1510, 1515, 1765, 3016, 3025, 3027, 3046, 3048, 3054, 3061, 3063, 3072, 3078, 3088, 3097, 3103, 3112, 3116, 3120, 3128, 3133, 3166
Zero-point energy: 767 kJ/mol
Entropy at 298.15 K (vibrations below 60 cm^-1 counted as 60): 526.9 J/(mol K)
Rotational constants (GHz): 0.657, 0.485, 0.315

CC(=O)c1cc(F)nc(C(N)=O)c1, C8H7FN2O2

20
CC(=O)c1cc(F)nc(C(N)=O)c1
H -0.8497 -1.5678 -2.3911
H -0.8488 3.1694 -2.6140
C -0.5079 -1.2631 -1.4144
C -0.5716 2.5612 -1.7597
C -0.7356 1.1113 -2.1187
F -0.2787 -3.4823 -0.7250
H 0.4598 2.7678 -1.4751
C 0.0621 0.4177 0.1954
C -0.1718 -2.1876 -0.4374
H 0.9935 -2.2504 2.8721
N 1.1251 -1.3242 3.2355
N 0.2503 -1.9048 0.7693
C 0.3637 -0.6058 1.0790
O 0.9607 0.9028 2.8112
C 0.8455 -0.2580 2.4619
H 0.1834 1.4360 0.5300
C -0.3841 0.0791 -1.0812
O -1.1364 0.7560 -3.2052
H -1.2014 2.8130 -0.9065
H 1.4419 -1.1704 4.1738

Frequencies (harmonic, cm-1): 42, 61, 118, 133, 174, 184, 214, 236, 312, 323, 340, 430, 442, 458, 544, 556, 593, 596, 647, 653, 660, 735, 798, 867, 916, 938, 959, 1008, 1016, 1049, 1094, 1106, 1184, 1239, 1290, 1316, 1393, 1420, 1459, 1476, 1483, 1486, 1605, 1616, 1656, 1760, 1768, 3049, 3120, 3171, 3233, 3233, 3600, 3745
Zero-point energy: 380 kJ/mol
Entropy at 298.15 K (vibrations below 60 cm^-1 counted as 60): 449.9 J/(mol K)
Rotational constants (GHz): 1.092, 0.596, 0.386

C[Si](C)(C)N[C@H](C(=O)O)c1ccccc1, C11H17NO2Si

32
C[Si](C)(C)N[C@H](C(=O)O)c1ccccc1
H -4.3987 -0.1810 -0.1589
C 2.6557 1.9868 0.1015
H -3.6261 -1.3991 0.8469
Si -1.9399 -0.0603 -0.3663
O 0.9692 -3.3464 0.3208
C 1.4006 -0.0760 0.1007
H 3.1087 2.8033 -0.4430
C -3.5822 -0.9037 -0.1247
H 1.9478 0.9970 -1.6708
H -1.8703 -0.0590 -2.8480
H -0.7877 1.7974 0.8131
H -2.5337 2.0610 0.7663
N -0.7439 -1.2992 -0.2400
H 0.9964 -0.9182 2.0315
C 1.3444 -2.4789 -0.4239
O 2.4789 -2.5601 -1.1372
H 3.2302 2.7387 2.0270
H -0.8745 -2.0812 0.3843
H -3.7598 -1.6553 -0.8936
C 1.9999 0.9711 -0.5897
C 2.1331 0.8976 2.1833
H -1.8411 0.9116 1.9126
C 0.6326 -1.1599 -0.6450
C -1.7801 0.6945 -2.0651
C -1.7573 1.3041 0.8977
H 0.7012 -0.9360 -1.7126
H 2.1848 0.8657 3.2626
C 2.7228 1.9511 1.4883
H -2.5572 1.4437 -2.2249
C 1.4718 -0.1082 1.4930
H 2.8935 -3.3995 -0.9014
H -0.8189 1.1982 -2.1847

Frequencies (harmonic, cm-1): 27, 29, 45, 56, 80, 100, 140, 153, 165, 177, 182, 195, 204, 233, 242, 300, 326, 351, 369, 409, 460, 496, 575, 617, 625, 626, 655, 673, 690, 703, 710, 735, 762, 768, 777, 819, 858, 860, 865, 867, 910, 928, 960, 988, 1007, 1019, 1048, 1098, 1162, 1173, 1179, 1197, 1228, 1267, 1285, 1288, 1293, 1295, 1345, 1365, 1380, 1451, 1456, 1458, 1462, 1469, 1470, 1477, 1491, 1529, 1636, 1650, 1812, 3020, 3025, 3029, 3041, 3101, 3104, 3108, 3109, 3115, 3120, 3171, 3175, 3187, 3196, 3208, 3578, 3772
Zero-point energy: 686 kJ/mol
Entropy at 298.15 K (vibrations below 60 cm^-1 counted as 60): 561.3 J/(mol K)
Rotational constants (GHz): 0.629, 0.448, 0.330

CCc1ccc([Si](C)(C)C)o1, C9H16OSi

27
CCc1ccc([Si](C)(C)C)o1
C 1.1838 0.9224 1.6498
H 2.5691 -0.0493 0.1655
C -1.1830 1.6009 2.5277
H -1.7672 2.3269 1.9580
H -1.8032 -2.3842 -0.8776
C -0.1727 0.9889 1.6260
H -1.1001 -3.1741 -2.2899
C 0.4267 -0.1379 -0.1876
H 2.3494 -2.0829 -1.8270
H -0.2935 -3.2816 -0.7218
H 0.0040 1.5469 4.3364
H -1.8845 0.8276 2.8478
H 1.6304 -2.0379 -3.4347
C 1.5681 0.1954 0.4784
H 1.8275 1.3400 2.4033
C -0.5490 2.2694 3.7379
Si 0.0903 -1.0679 -1.7640
H 2.3131 -0.5699 -2.7368
C 1.7511 -1.4759 -2.5076
H 0.1417 3.0539 3.4320
H -0.3621 0.9204 -3.1675
H -1.8432 0.3150 -2.4281
C -0.8640 -2.6236 -1.3776
H -1.1591 -0.5102 -3.8297
O -0.6515 0.3532 0.5240
C -0.9101 0.0149 -2.9062
H -1.3122 2.7196 4.3694

Frequencies (harmonic, cm-1): 29, 47, 78, 91, 146, 160, 168, 172, 177, 187, 205, 211, 262, 284, 309, 392, 478, 628, 638, 647, 659, 679, 707, 708, 771, 774, 789, 812, 861, 866, 866, 869, 944, 959, 1020, 1029, 1094, 1116, 1161, 1212, 1222, 1287, 1288, 1289, 1295, 1339, 1398, 1422, 1457, 1461, 1462, 1469, 1470, 1479, 1494, 1507, 1515, 1544, 1636, 3028, 3029, 3030, 3036, 3046, 3069, 3110, 3112, 3114, 3116, 3118, 3118, 3122, 3128, 3245, 3265
Zero-point energy: 598 kJ/mol
Entropy at 298.15 K (vibrations below 60 cm^-1 counted as 60): 497.1 J/(mol K)
Rotational constants (GHz): 2.029, 0.477, 0.442